**Computed bond dissociation enthalpies (gas phase, 298.15 K, some bonds left out, machine-learned potential, ±0.5 kcal/mol)**

**CCCOCC#N**

{"bond": "C-C", "radicals_formed": "[CH2]OCCC + [C]#N", "bond_dissociation_enthalpy_kcal_per_mol": 113.9}
{"bond": "C-H", "radicals_formed": "[CH2]CCOCC#N + hydrogen atom, [H]", "bond_dissociation_enthalpy_kcal_per_mol": 101.7}
{"bond": "C-H", "radicals_formed": "C[CH]COCC#N + hydrogen atom, [H]", "bond_dissociation_enthalpy_kcal_per_mol": 99.9}
{"bond": "C-H", "radicals_formed": "CC[CH]OCC#N + hydrogen atom, [H]", "bond_dissociation_enthalpy_kcal_per_mol": 96.7}
{"bond": "C-C", "radicals_formed": "methyl radical, [CH3] + [CH2]COCC#N", "bond_dissociation_enthalpy_kcal_per_mol": 90.8}
{"bond": "C-O", "radicals_formed": "[CH2]CC + N#CC[O]", "bond_dissociation_enthalpy_kcal_per_mol": 89.0}
{"bond": "C-C", "radicals_formed": "ethyl radical, [CH2]C + [CH2]OCC#N", "bond_dissociation_enthalpy_kcal_per_mol": 88.3}
{"bond": "C-H", "radicals_formed": "CCCO[CH]C#N + hydrogen atom, [H]", "bond_dissociation_enthalpy_kcal_per_mol": 87.8}
{"bond": "C-O", "radicals_formed": "CCC[O] + [CH2]C#N", "bond_dissociation_enthalpy_kcal_per_mol": 75.5}

**CCCOCC(=O)OC**

{"bond": "C-H", "radicals_formed": "[CH2]CCOCC(=O)OC + hydrogen atom, [H]", "bond_dissociation_enthalpy_kcal_per_mol": 101.5}
{"bond": "C-H", "radicals_formed": "C[CH]COCC(=O)OC + hydrogen atom, [H]", "bond_dissociation_enthalpy_kcal_per_mol": 99.8}
{"bond": "C-H", "radicals_formed": "[CH2]OC(=O)COCCC + hydrogen atom, [H]", "bond_dissociation_enthalpy_kcal_per_mol": 99.5}
{"bond": "C-O", "radicals_formed": "CCCOC[C]=O + methoxy radical, C[O]", "bond_dissociation_enthalpy_kcal_per_mol": 99.3}
{"bond": "C-H", "radicals_formed": "CC[CH]OCC(=O)OC + hydrogen atom, [H]", "bond_dissociation_enthalpy_kcal_per_mol": 96.1}
{"bond": "C-C", "radicals_formed": "methyl radical, [CH3] + [CH2]COCC(=O)OC", "bond_dissociation_enthalpy_kcal_per_mol": 90.7}
{"bond": "C-H", "radicals_formed": "CCCO[CH]C(=O)OC + hydrogen atom, [H]", "bond_dissociation_enthalpy_kcal_per_mol": 88.0}
{"bond": "C-C", "radicals_formed": "[CH2]OCCC + CO[C]=O", "bond_dissociation_enthalpy_kcal_per_mol": 88.0}
{"bond": "C-O", "radicals_formed": "[CH2]CC + COC(=O)C[O]", "bond_dissociation_enthalpy_kcal_per_mol": 87.9}
{"bond": "C-C", "radicals_formed": "ethyl radical, [CH2]C + [CH2]OCC(=O)OC", "bond_dissociation_enthalpy_kcal_per_mol": 87.6}
{"bond": "C-O", "radicals_formed": "CCC[O] + [CH2]C(=O)OC", "bond_dissociation_enthalpy_kcal_per_mol": 79.5}

**CCCOCC(N)=O**

{"bond": "N-H", "radicals_formed": "CCCOCC([NH])=O + hydrogen atom, [H]", "bond_dissociation_enthalpy_kcal_per_mol": 116.2}
{"bond": "C-H", "radicals_formed": "[CH2]CCOCC(N)=O + hydrogen atom, [H]", "bond_dissociation_enthalpy_kcal_per_mol": 101.5}
{"bond": "C-N", "radicals_formed": "CCCOC[C]=O + amino radical, [NH2]", "bond_dissociation_enthalpy_kcal_per_mol": 100.9}
{"bond": "C-H", "radicals_formed": "C[CH]COCC(N)=O + hydrogen atom, [H]", "bond_dissociation_enthalpy_kcal_per_mol": 99.9}
{"bond": "C-H", "radicals_formed": "CC[CH]OCC(N)=O + hydrogen atom, [H]", "bond_dissociation_enthalpy_kcal_per_mol": 96.1}
{"bond": "C-C", "radicals_formed": "methyl radical, [CH3] + [CH2]COCC(N)=O", "bond_dissociation_enthalpy_kcal_per_mol": 90.6}
{"bond": "C-H", "radicals_formed": "CCCO[CH]C(N)=O + hydrogen atom, [H]", "bond_dissociation_enthalpy_kcal_per_mol": 89.0}
{"bond": "C-C", "radicals_formed": "ethyl radical, [CH2]C + [CH2]OCC(N)=O", "bond_dissociation_enthalpy_kcal_per_mol": 87.2}
{"bond": "C-O", "radicals_formed": "[CH2]CC + NC(=O)C[O]", "bond_dissociation_enthalpy_kcal_per_mol": 86.1}
{"bond": "C-C", "radicals_formed": "[CH2]OCCC + N[C]=O", "bond_dissociation_enthalpy_kcal_per_mol": 84.8}
{"bond": "C-O", "radicals_formed": "CCC[O] + [CH2]C(N)=O", "bond_dissociation_enthalpy_kcal_per_mol": 83.2}